Calculated positions (Å) and forces (kcal/mol/Å, ±0.2), a distorted molecule. Atoms in the order of the SMILES, hydrogens last

C=C[C@H](O/C=C\c1ccc(OC)cc1)[C@H]1CO1

Energy above the relaxed shape: 9.7 kcal/mol

atom x y z Fx Fy Fz
C1 1.323 -3.454 -0.727 0.7 -15.8 -3.5
C2 1.845 -2.800 -1.754 -6.2 10.7 3.6
C3 2.054 -1.310 -1.796 13.4 -16.3 -4.2
O4 1.585 -0.701 -0.605 2.4 -5.3 -11.3
C5 2.090 0.544 -0.394 -36.4 17.1 34.5
C6 1.448 1.453 0.404 13.1 -46.9 -35.5
C7 0.151 1.374 1.032 -4.3 13.4 16.2
C8 -0.361 2.540 1.674 30.0 -7.5 -16.4
C9 -1.556 2.544 2.307 -17.4 17.0 19.5
C10 -2.331 1.389 2.361 -29.4 -4.3 1.4
O11 -3.553 1.479 2.979 15.8 20.9 0.2
C12 -4.357 0.338 3.029 27.5 -21.7 38.2
C13 -1.908 0.247 1.736 36.3 -15.4 -11.0
C14 -0.620 0.234 1.118 -26.1 -40.8 -20.9
C15 1.381 -0.738 -3.001 -50.1 8.9 -4.9
C16 1.975 0.363 -3.766 -32.0 -28.3 -1.8
O17 1.963 -0.985 -4.268 8.8 -5.4 5.1
H18 1.054 -2.935 0.162 -3.3 5.3 12.7
H19 1.171 -4.535 -0.759 1.0 9.4 -0.7
H20 2.076 -3.314 -2.666 5.4 -2.7 -7.5
H21 3.124 -1.118 -1.936 3.2 0.5 5.1
H22 3.046 0.743 -0.819 13.1 3.3 -5.9
H23 2.000 2.330 0.517 15.2 33.2 6.8
H24 0.241 3.444 1.660 -2.0 -1.9 -0.7
H25 -1.903 3.452 2.803 -1.0 -7.4 -3.2
H26 -5.236 0.630 3.576 -6.7 -0.3 4.0
H27 -4.620 0.002 2.062 -7.1 -10.2 -25.5
H28 -3.817 -0.496 3.593 -17.8 20.6 -15.9
H29 -2.481 -0.672 1.752 0.8 4.2 -0.7
H30 -0.317 -0.712 0.571 -6.3 31.7 22.1
H31 0.250 -0.841 -2.979 32.4 4.6 -1.2
H32 1.317 0.994 -4.315 -4.1 14.4 -4.4
H33 2.911 0.707 -3.461 31.1 15.0 5.7